Reaction enthalpies from bond strengths (computed, isolated molecules, 298.15 K, bond dissociation enthalpies in kcal/mol, machine-learned potential, ±0.6 kcal/mol):

CSc1ccc2ccc(Cl)cc2n1 + F → Fc1ccc2ccc(Cl)cc2n1 + CS
Broken: C-S in CSc1ccc2ccc(Cl)cc2n1 85.0, F-H in F 136.3
Formed: C-F in Fc1ccc2ccc(Cl)cc2n1 126.0, S-H in CS 86.1
ΔH = 221.3 - 212.1 = 9.2 kcal/mol

C=Cc1cccc(-c2ccc([N+](=O)[O-])cc2)c1 + [H][H] → O=[NH+][O-] + C=Cc1cccc(-c2ccccc2)c1
Broken: N-C in C=Cc1cccc(-c2ccc([N+](=O)[O-])cc2)c1 74.1, H-H in [H][H] 104.1
Formed: N-H in O=[NH+][O-] 70.4, C-H in C=Cc1cccc(-c2ccccc2)c1 113.0
ΔH = 178.2 - 183.4 = -5.2 kcal/mol

COC(=O)N1CCN(CO)CC1 + C → CO + COC(=O)N1CCN(C)CC1
Broken: O-C in COC(=O)N1CCN(CO)CC1 90.9, C-H in C 104.7
Formed: O-C in CO 91.8, C-H in COC(=O)N1CCN(C)CC1 93.3
ΔH = 195.6 - 185.1 = 10.5 kcal/mol

ONc1ccn(C(F)(F)F)c1 + ClCl → Cl + ONc1cc(Cl)n(C(F)(F)F)c1
Broken: H-C in ONc1ccn(C(F)(F)F)c1 121.0, Cl-Cl in ClCl 57.8
Formed: H-Cl in Cl 103.0, C-Cl in ONc1cc(Cl)n(C(F)(F)F)c1 99.5
ΔH = 178.8 - 202.5 = -23.7 kcal/mol